Conformers, calculated (isolated molecules, atoms numbered as in the SMILES, hydrogens last, ±0.1 kcal/mol)

CO[C@@H]1OCC[C@@H]1/C=N/O

conformer,shape,energy above the lowest (kcal/mol)
1,C1-O2-C3-O4 -65°; C6-C7-C8-N9 122°; C8-N9-O10-H21 180°,0.00
2,C1-O2-C3-O4 -65°; C6-C7-C8-N9 14°; C8-N9-O10-H21 179°,1.34

CO[C@@H]1OCC[C@@H]1/C=N\O

conformer,shape,energy above the lowest (kcal/mol)
1,C1-O2-C3-O4 -65°; C6-C7-C8-N9 85°; C8-N9-O10-H21 178°,0.00
2,C1-O2-C3-O4 -65°; C6-C7-C8-N9 129°; C8-N9-O10-H21 -179°,0.33
3,C1-O2-C3-O4 54°; C6-C7-C8-N9 72°; C8-N9-O10-H21 178°,3.81

C=C[C@@H](O/C=C/N)Oc1ccccc1

conformer,shape,energy above the lowest (kcal/mol)
1,C1-C2-C3-O4 111°; C2-C3-O4-C5 61°; C3-O4-C5-C6 -136°; C5-C6-N7-H21 -15°; C2-C3-O8-C9 163°,0.00
2,C1-C2-C3-O4 110°; C2-C3-O4-C5 62°; C3-O4-C5-C6 -128°; C5-C6-N7-H21 16°; C2-C3-O8-C9 164°,0.01
3,C1-C2-C3-O4 15°; C2-C3-O4-C5 70°; C3-O4-C5-C6 176°; C5-C6-N7-H21 12°; C2-C3-O8-C9 164°,0.14
4,C1-C2-C3-O4 16°; C2-C3-O4-C5 67°; C3-O4-C5-C6 -160°; C5-C6-N7-H21 -12°; C2-C3-O8-C9 164°,0.21
5,C1-C2-C3-O4 -124°; C2-C3-O4-C5 -170°; C3-O4-C5-C6 132°; C5-C6-N7-H21 -140°; C2-C3-O8-C9 96°,1.06